**Bonds broken and formed, computed (isolated molecules, 298.15 K, bond dissociation enthalpies in kcal/mol, machine-learned potential, ±0.5 kcal/mol)**

NCCOC(=O)NCC=O + [H][H] (hydrogen) -> NCC=O + NCCOC=O; broken N-C in NCCOC(=O)NCC=O 101.8, H-H in [H][H] (hydrogen) 104.1; formed N-H in NCC=O 100.8, C-H in NCCOC=O 98.9; ΔH 205.9 - 199.7 = 6.2 kcal/mol

O=C(O)C1CCC1 (carboxycyclobutane) + BrBr (bromine) -> O=C(O)C1CCC1Br + Br (hydrogen bromide); broken C-H in O=C(O)C1CCC1 (carboxycyclobutane) 100.6, Br-Br in BrBr (bromine) 46.0; formed C-Br in O=C(O)C1CCC1Br 72.7, H-Br in Br (hydrogen bromide) 87.2; ΔH 146.6 - 159.9 = -13.3 kcal/mol